**Reaction energies (computed, isolated molecules, 298.15 K, ±0.02 to 0.05 eV)**

| reaction | type | heat of reaction (eV) | Gibbs energy of reaction (eV) |
| --- | --- | --- | --- |
| COCCn1nnc(C#N)c1C(C#N)Sc1ncn[nH]1 + ClCl ⇌ COCCn1nnc(C#N)c1C(C#N)Sc1nc(Cl)n[nH]1 + Cl | chlorination of the aromatic ring | -0.999 | -0.988 |
| COCCn1nnc(C#N)c1C(C#N)Sc1ncn[nH]1 + C ⇌ CCOC + Cn1nnc(C#N)c1C(C#N)Sc1ncn[nH]1 | exchange of groups with methane | 0.374 | 0.216 |
| COCCn1nnc(C#N)c1C(C#N)Sc1ncn[nH]1 + O[N+](=O)[O-] ⇌ COCCn1nnc(C#N)c1C(C#N)Sc1nc([N+](=O)[O-])n[nH]1 + O | nitration of the aromatic ring with nitric acid | -0.927 | -0.864 |
| COCCn1nnc(C#N)c1C(C#N)Sc1ncn[nH]1 + ClCl ⇌ N#Cc1nnn(CCOCCl)c1C(C#N)Sc1ncn[nH]1 + Cl | chlorination of a saturated carbon | -1.224 | -1.194 |
| BrCNc1cccc(-c2ccccc2)c1 + O[N+](=O)[O-] ⇌ O=[N+]([O-])c1ccc(-c2ccccc2)cc1NCBr + O | nitration of the aromatic ring with nitric acid | -1.360 | -1.279 |
| BrCNc1cccc(-c2ccccc2)c1 + ClCl ⇌ Clc1ccc(-c2ccccc2)cc1NCBr + Cl | chlorination of the aromatic ring | -1.310 | -1.280 |
| BrCNc1cccc(-c2ccccc2)c1 + ClCl ⇌ ClC(Br)Nc1cccc(-c2ccccc2)c1 + Cl | chlorination of a saturated carbon | -1.063 | -1.037 |
| BrCNc1cccc(-c2ccccc2)c1 + O[N+](=O)[O-] ⇌ O=[N+]([O-])c1ccc(NCBr)cc1-c1ccccc1 + O | nitration of the aromatic ring with nitric acid | -1.143 | -1.075 |
| CCN=CCOC + C ⇌ C=NCC + CCOC | exchange of groups with methane | 0.249 | 0.175 |
| CCN=CCOC + [H][H] ⇌ CCNCCOC | hydrogenation of the C=N bond | -0.977 | -0.594 |
| CCN=CCOC + ClCl ⇌ COCC=NCCCl + Cl | chlorination of a saturated carbon | -1.259 | -1.222 |
| CCN=CCOC + ClCl ⇌ COCC=NC(C)Cl + Cl | chlorination of a saturated carbon | -1.343 | -1.313 |
| C=CC=CC(=O)CC(F)F + O ⇌ C=CCC(O)C(=O)CC(F)F | addition of water to the C=C bond | -0.267 | 0.237 |
| C=CC=CC(=O)CC(F)F + [H][H] ⇌ C=CC=CC(O)CC(F)F | hydrogenation of the C=O bond | -0.619 | -0.240 |
| C=CC=CC(=O)CC(F)F + BrBr ⇌ C=CC(Br)C(Br)C(=O)CC(F)F | addition of bromine to the C=C bond | -0.876 | -0.370 |
| C=CC=CC(=O)CC(F)F + C=C ⇌ O=C(CC(F)F)C1C=CCCC1 | Diels-Alder reaction with ethylene | -1.622 | -1.013 |